**Calculated bonds broken and formed (isolated molecules, 298.15 K, bond dissociation enthalpies in kcal/mol, machine-learned potential, ±0.6 kcal/mol)**

CC(C)c1nc2ccc(S)cc2[nH]1 + N → CN + CCc1nc2ccc(S)cc2[nH]1: ΔH 12.6 kcal/mol
  broken: C-C in CC(C)c1nc2ccc(S)cc2[nH]1 76.0, N-H in N 107.2
  formed: C-N in CN 84.2, C-H in CCc1nc2ccc(S)cc2[nH]1 86.4

CCc1ncccc1-c1ccccc1 + O → CC(O)c1ncccc1-c1ccccc1 + [H][H]: ΔH 16.5 kcal/mol
  broken: C-H in CCc1ncccc1-c1ccccc1 87.2, O-H in O 118.6
  formed: C-O in CC(O)c1ncccc1-c1ccccc1 85.2, H-H in [H][H] 104.1

N#Cc1cccc2cc(C=O)[nH]c12 + F → O=CF + N#Cc1cccc2cc[nH]c12: ΔH 3.8 kcal/mol
  broken: C-C in N#Cc1cccc2cc(C=O)[nH]c12 107.7, F-H in F 136.3
  formed: C-F in O=CF 120.5, C-H in N#Cc1cccc2cc[nH]c12 119.7